Bond strengths, computed (isolated molecules, 298.15 K, machine-learned potential, ±2 kJ/mol):

**COS(=O)(=O)OCC=O**

bond: radicals formed | bond dissociation enthalpy (kJ/mol)
- C-O: methyl radical ([CH3]) + [O]S(=O)(=O)OCC=O | 372.0
- O-S: methoxy radical (C[O]) + O=CCO[S](=O)=O | 350.5
- O-S: CO[S](=O)=O + [O]CC=O | 349.5
- C-O: COS([O])(=O)=O + [CH2]C=O | 329.7
- C-C: [CH2]OS(=O)(=O)OC + formyl radical ([CH]=O) | 341.5
- C-H: [CH2]OS(=O)(=O)OCC=O + hydrogen atom ([H]) | 427.0
- C-H: COS(=O)(=O)O[CH]C=O + hydrogen atom ([H]) | 377.1
- C-H: COS(=O)(=O)OC[C]=O + hydrogen atom ([H]) | 373.8

**OCCN1CCNC1**

- C-O: hydroxyl radical ([OH]) + [CH2]CN1CCNC1 | 402.6
- C-C: [CH2]O + [CH2]N1CCNC1 | 337.3
- C-N: [CH2]CO + C1CNC[N]1 | 331.0
- O-H: [O]CCN1CCNC1 + hydrogen atom ([H]) | 448.4
- C-H: O[CH]CN1CCNC1 + hydrogen atom ([H]) | 392.0
- C-H: OC[CH]N1CCNC1 + hydrogen atom ([H]) | 390.0
- C-H: OCCN1[CH]CNC1 + hydrogen atom ([H]) | 385.9
- C-H: OCCN1C[CH]NC1 + hydrogen atom ([H]) | 391.6
- N-H: OCCN1CC[N]C1 + hydrogen atom ([H]) | 384.8
- C-H: OCCN1[CH]NCC1 + hydrogen atom ([H]) | 377.2